Conformers of CC(C)(C)/C=N\OC(=O)Cc1ccccc1, computed (isolated molecules, atoms numbered as in the SMILES, hydrogens last, machine-learned potential, ±0.4 kJ/mol)

conformer: shape, energy above the lowest (kJ/mol)
1: C1-C2-C5-N6 179°; C5-N6-O7-C8 -164°; N6-O7-C8-O9 4°; O7-C8-C10-C11 -53°; C8-C10-C11-C12 -65°, 0.00
2: C1-C2-C5-N6 -59°; C5-N6-O7-C8 165°; N6-O7-C8-O9 175°; O7-C8-C10-C11 -74°; C8-C10-C11-C12 -60°, 1.33
3: C1-C2-C5-N6 -60°; C5-N6-O7-C8 172°; N6-O7-C8-O9 177°; O7-C8-C10-C11 -78°; C8-C10-C11-C12 -64°, 1.42